Computed geometry (gas phase, Å, at the energy minimum)

43
C14H24N2O2S
C 2.03 -0.34 -2.15
H 0.84 0.87 -0.24
H 2.43 -0.64 0.89
H 1.65 3.03 -1.15
H -4.65 0.47 -1.53
C -1.26 -2.26 0.79
C 2.08 2.61 -0.24
H -0.69 -0.22 0.49
H -1.32 -3.17 0.18
C -2.65 -1.93 1.33
C 1.41 3.25 0.98
H 3.14 2.84 -0.25
H -0.38 0.77 -2.08
H -1.97 -1.80 -1.76
C -2.68 0.15 -1.13
H 0.34 3.04 0.96
H 0.78 -2.00 -2.54
O -2.48 1.20 -0.55
C 2.56 0.44 0.94
C -1.58 -0.86 -1.36
N -3.89 -0.17 -1.67
H -0.65 -3.31 2.58
C -0.29 -2.50 1.94
H -4.06 -1.06 -2.09
H 0.70 -2.77 1.57
H 3.63 0.67 0.96
O 0.55 -1.49 -0.58
S 1.79 0.96 2.49
H 1.51 3.20 3.14
H 3.07 2.97 2.34
N 2.56 0.59 -1.47
C -0.52 -0.28 -2.30
H 1.54 4.33 0.93
C 0.73 -1.09 -1.93
H -0.78 -0.38 -3.36
H -2.63 -0.99 1.88
H 2.58 -0.65 -3.04
C 1.91 1.10 -0.27
C -0.76 -1.14 -0.10
H -0.20 -1.60 2.55
H -3.40 -1.85 0.54
C 2.00 2.74 2.29
H -2.99 -2.71 2.01
SMILES: CC(C)[C@H]1O[C@H](/C=N\[C@@H]2CCCSC2)C[C@@H]1C(N)=O

23
C9H10O3S
O 0.26 1.61 0.56
C -3.17 -0.56 -1.27
H 2.16 2.20 0.86
H -2.21 -0.98 -1.57
H -3.49 -1.07 -0.36
H 2.08 -1.02 -1.17
H 2.88 -3.16 0.17
H -3.90 -0.70 -2.05
C 2.85 -1.93 1.95
C 1.67 1.42 0.28
C -3.00 0.91 -0.99
H -2.15 2.35 0.34
C -0.58 1.11 -0.35
C 2.12 0.06 0.69
H 3.16 -2.61 2.73
C 2.70 -2.19 0.62
C -2.01 1.31 0.08
H 1.84 1.57 -0.78
C 2.28 -1.04 -0.11
O -0.22 0.57 -1.37
O -3.63 1.76 -1.58
S 2.49 -0.31 2.33
H -2.16 0.71 0.99
SMILES: CC(=O)CC(=O)OCc1cccs1

50
C17H31NS
C -0.97 -2.71 3.59
H 2.01 3.11 -0.70
H 1.51 -1.85 2.46
C -1.34 1.67 1.06
C -1.92 -1.74 2.90
C 1.97 1.08 -1.37
H 3.19 0.89 -3.14
C 1.36 2.24 -0.58
H -1.26 3.36 -2.56
H -1.92 2.57 1.28
H -0.82 1.83 -4.23
H 0.45 3.66 -2.78
H -0.63 0.82 -2.82
H 0.68 -4.02 3.07
C 1.21 1.31 -3.83
C -0.13 -1.20 1.21
H 0.52 -0.39 0.87
C -0.08 2.64 -0.95
H 1.19 0.27 -4.18
H -1.53 -3.49 4.11
H -0.76 0.60 -0.71
C -0.19 1.68 -3.35
C -1.15 -0.63 2.20
H 0.93 -3.27 -1.32
H -0.40 -2.17 4.35
C -0.27 2.91 -2.45
C -1.09 1.61 -0.44
H -2.53 -2.28 2.17
H -0.54 -0.13 2.97
H 1.31 0.21 -1.37
H 2.67 2.51 -2.79
C 0.76 -2.31 1.80
H 1.38 2.00 0.49
H -2.61 -1.29 3.63
C -2.07 0.44 1.62
C 2.33 1.47 -2.80
H -2.75 0.74 2.41
N 1.46 -2.94 0.68
H -0.62 -3.95 1.89
H 1.46 1.91 -4.71
H -2.05 1.75 -0.95
H 0.02 -4.22 -0.14
H -2.69 -0.01 0.83
C -0.03 -3.35 2.58
S -0.86 -1.97 -0.28
H -0.28 3.58 -0.43
H 2.88 0.77 -0.85
C 0.48 -3.26 -0.34
H -0.40 1.79 1.60
H 2.11 -2.27 0.29
SMILES: C1CCCC(CCC[C@H]2CCC[C@H]3NCS[C@@H]23)CC1